# Calculated conformers of C#C[C@H]1[C@@H](C)[C@]2(NN)N[C@](O)([C@H](O)C(C)C)C[C@@]12N(C)C (gas phase, atoms numbered as in the SMILES, hydrogens last, ±0.1 kcal/mol)

conformer: shape | relative energy (kcal/mol)
1: C4-C6-N7-N8 -85°; C6-N7-N8-H29 95°; N9-C10-O11-H32 64°; N9-C10-C12-O13 -50°; C10-C12-O13-H34 -19°; hydrogen bond O13-H···N19 1.82 Å | 0.00
2: C4-C6-N7-N8 -94°; C6-N7-N8-H29 -100°; N9-C10-O11-H32 -164°; N9-C10-C12-O13 -77°; C10-C12-O13-H34 17°; hydrogen bond N7-H···O11 2.15 Å; hydrogen bond O13-H···N19 1.77 Å | 1.13
3: C4-C6-N7-N8 -81°; C6-N7-N8-H29 -166°; N9-C10-O11-H32 65°; N9-C10-C12-O13 170°; C10-C12-O13-H34 -42°; hydrogen bond O13-H···O11 2.08 Å | 2.69
4: C4-C6-N7-N8 -93°; C6-N7-N8-H29 87°; N9-C10-O11-H32 -45°; N9-C10-C12-O13 -67°; C10-C12-O13-H34 -10°; hydrogen bond N7-H···O11 2.10 Å; hydrogen bond O13-H···N19 1.75 Å | 3.34
5: C4-C6-N7-N8 -87°; C6-N7-N8-H29 93°; N9-C10-O11-H32 63°; N9-C10-C12-O13 173°; C10-C12-O13-H34 -42°; hydrogen bond O13-H···O11 2.02 Å | 3.70